## Bond dissociation enthalpies (computed, gas phase, 298.15 K, some bonds left out, machine-learned potential, ±0.02 eV)

### CC(=O)Nc1ccc(S)[nH]1

bond: radicals formed; bond dissociation enthalpy (eV)
- C-C: [CH3] + O=[C]Nc1ccc(S)[nH]1; 3.928
- C-N: C[C]=O + [NH]c1ccc(S)[nH]1; 3.261
- C-N: CC([NH])=O + Sc1cc[c][nH]1; 5.133
- C-S: CC(=O)Nc1cc[c][nH]1 + [SH]; 4.162
- C-H: [CH2]C(=O)Nc1ccc(S)[nH]1 + [H]; 4.225
- N-H: CC(=O)[N]c1ccc(S)[nH]1 + [H]; 3.573
- C-H: CC(=O)Nc1[c]cc(S)[nH]1 + [H]; 5.195
- C-H: CC(=O)Nc1c[c]c(S)[nH]1 + [H]; 5.206
- S-H: CC(=O)Nc1ccc([S])[nH]1 + [H]; 3.011
- N-H: CC(=O)NC1=CC=C(S)[N]1 + [H]; 3.469

### CC(=O)Nc1ccc[nH]1

- C-C: [CH3] + O=[C]Nc1ccc[nH]1; 3.918
- C-N: C[C]=O + [NH]c1ccc[nH]1; 3.251
- C-N: CC([NH])=O + [c]1ccc[nH]1; 5.152
- C-H: [CH2]C(=O)Nc1ccc[nH]1 + [H]; 4.217
- N-H: CC(=O)[N]c1ccc[nH]1 + [H]; 3.586
- C-H: CC(=O)Nc1[c]cc[nH]1 + [H]; 5.199
- C-H: CC(=O)Nc1c[c]c[nH]1 + [H]; 5.180
- C-H: CC(=O)Nc1cc[c][nH]1 + [H]; 5.213
- N-H: CC(=O)NC1=CC=C[N]1 + [H]; 3.708

### CC(=O)Oc1ccc(-c2ccc(C)cc2)[nH]1

- C-C: [CH3] + Cc1ccc(-c2ccc(O[C]=O)[nH]2)cc1; 4.154
- C-O: C[C]=O + Cc1ccc(-c2ccc([O])[nH]2)cc1; 2.387
- C-O: CC([O])=O + Cc1ccc(-c2cc[c][nH]2)cc1; 4.611
- C-C: CC(=O)Oc1cc[c][nH]1 + Cc1cc[c]cc1; 5.517
- C-C: CC(=O)Oc1ccc(-c2cc[c]cc2)[nH]1 + [CH3]; 4.488
- C-H: [CH2]C(=O)Oc1ccc(-c2ccc(C)cc2)[nH]1 + [H]; 4.234
- C-H: CC(=O)Oc1[c]cc(-c2ccc(C)cc2)[nH]1 + [H]; 5.238
- C-H: CC(=O)Oc1c[c]c(-c2ccc(C)cc2)[nH]1 + [H]; 5.170
- C-H: CC(=O)Oc1ccc(-c2[c]cc(C)cc2)[nH]1 + [H]; 4.846
- C-H: CC(=O)Oc1ccc(-c2c[c]c(C)cc2)[nH]1 + [H]; 4.871
- C-H: [CH2]c1ccc(-c2ccc(OC(C)=O)[nH]2)cc1 + [H]; 3.806
- N-H: CC(=O)OC1=CC=C(c2ccc(C)cc2)[N]1 + [H]; 3.557

### CC(=O)Oc1ccc(C(C)=O)[nH]1

- C-C: [CH3] + CC(=O)c1ccc(O[C]=O)[nH]1; 4.143
- C-O: C[C]=O + CC(=O)c1ccc([O])[nH]1; 2.600
- C-O: CC([O])=O + CC(=O)c1cc[c][nH]1; 4.581
- C-C: CC(=O)Oc1cc[c][nH]1 + C[C]=O; 4.808
- C-C: CC(=O)Oc1ccc([C]=O)[nH]1 + [CH3]; 3.757
- C-H: [CH2]C(=O)Oc1ccc(C(C)=O)[nH]1 + [H]; 4.251
- C-H: CC(=O)Oc1[c]cc(C(C)=O)[nH]1 + [H]; 5.237
- C-H: CC(=O)Oc1c[c]c(C(C)=O)[nH]1 + [H]; 5.177
- C-H: [CH2]C(=O)c1ccc(OC(C)=O)[nH]1 + [H]; 4.179
- N-H: CC(=O)OC1=CC=C(C(C)=O)[N]1 + [H]; 3.964

### CC(=O)Oc1ccc(C(N)=O)[nH]1

- C-C: [CH3] + NC(=O)c1ccc(O[C]=O)[nH]1; 4.132
- C-O: CC([O])=O + NC(=O)c1cc[c][nH]1; 4.574
- C-C: CC(=O)Oc1cc[c][nH]1 + N[C]=O; 4.869
- C-N: CC(=O)Oc1ccc([C]=O)[nH]1 + [NH2]; 4.268
- C-H: [CH2]C(=O)Oc1ccc(C(N)=O)[nH]1 + [H]; 4.250
- C-H: CC(=O)Oc1[c]cc(C(N)=O)[nH]1 + [H]; 5.239
- N-H: CC(=O)Oc1ccc(C([NH])=O)[nH]1 + [H]; 4.763
- N-H: CC(=O)OC1=CC=C(C(N)=O)[N]1 + [H]; 3.816

### CC(=O)Oc1ccc(C)[nH]1

- C-C: [CH3] + Cc1ccc(O[C]=O)[nH]1; 4.142
- C-O: C[C]=O + Cc1ccc([O])[nH]1; 2.452
- C-O: CC([O])=O + Cc1cc[c][nH]1; 4.599
- C-C: CC(=O)Oc1cc[c][nH]1 + [CH3]; 4.828
- C-H: [CH2]C(=O)Oc1ccc(C)[nH]1 + [H]; 4.237
- C-H: CC(=O)Oc1[c]cc(C)[nH]1 + [H]; 5.234
- C-H: CC(=O)Oc1c[c]c(C)[nH]1 + [H]; 5.180
- C-H: [CH2]c1ccc(OC(C)=O)[nH]1 + [H]; 3.761